Vibrations, calculated (isolated molecules, harmonic)

O=C(Cc1ccco1)[C@@H](O)Oc1ccccc1, C13H12O4

Harmonic vibrations (cm^-1): 21, 39, 41, 61, 80, 83, 124, 186, 238, 275, 319, 328, 360, 416, 421, 466, 501, 529, 573, 593, 609, 622, 654, 699, 704, 749, 760, 768, 822, 830, 838, 869, 884, 900, 909, 935, 965, 980, 998, 1016, 1032, 1044, 1061, 1100, 1104, 1131, 1167, 1170, 1181, 1196, 1209, 1242, 1265, 1283, 1316, 1325, 1330, 1360, 1385, 1425, 1444, 1475, 1494, 1532, 1548, 1640, 1647, 1650, 1789, 3053, 3067, 3125, 3184, 3191, 3202, 3211, 3219, 3259, 3270, 3294, 3712
Zero-point energy: 6.168 eV
Entropy at 298.15 K (vibrations below 60 cm^-1 counted as 60): 514.1 J/(mol K)
Rotational constants (GHz): 0.657, 0.368, 0.283

Br[C@@H]1CO[C@H](C2CC2)C1, C7H11BrO

Harmonic vibrations (cm^-1): 46, 78, 136, 201, 229, 251, 291, 428, 459, 565, 648, 764, 792, 804, 833, 888, 920, 951, 966, 991, 1045, 1057, 1078, 1085, 1107, 1114, 1135, 1167, 1198, 1206, 1221, 1233, 1276, 1286, 1341, 1349, 1379, 1393, 1423, 1462, 1496, 1516, 1528, 3017, 3030, 3065, 3113, 3124, 3138, 3148, 3153, 3159, 3237, 3251
Zero-point energy: 4.635 eV
Entropy at 298.15 K (vibrations below 60 cm^-1 counted as 60): 398.9 J/(mol K)
Rotational constants (GHz): 3.344, 0.491, 0.479

O=C=CCc1cccs1, C7H6OS

Harmonic vibrations (cm^-1): 29, 44, 146, 184, 270, 342, 483, 520, 528, 571, 632, 635, 684, 710, 766, 836, 870, 907, 915, 1034, 1060, 1098, 1137, 1186, 1218, 1266, 1323, 1397, 1430, 1482, 1486, 1579, 2187, 3040, 3082, 3206, 3211, 3223, 3255
Zero-point energy: 2.974 eV
Entropy at 298.15 K (vibrations below 60 cm^-1 counted as 60): 385.1 J/(mol K)
Rotational constants (GHz): 3.916, 0.761, 0.657

Br[C@@H]1C[C@H]1/C=C\C1CCC1, C9H13Br

Harmonic vibrations (cm^-1): 24, 34, 84, 118, 162, 238, 256, 271, 362, 386, 513, 565, 637, 649, 758, 782, 795, 849, 907, 914, 931, 938, 949, 972, 987, 994, 1040, 1063, 1084, 1104, 1108, 1119, 1201, 1204, 1228, 1245, 1254, 1257, 1262, 1273, 1282, 1295, 1342, 1371, 1466, 1482, 1486, 1492, 1517, 1706, 3055, 3057, 3069, 3077, 3117, 3120, 3126, 3135, 3144, 3147, 3196, 3204, 3242
Zero-point energy: 5.371 eV
Entropy at 298.15 K (vibrations below 60 cm^-1 counted as 60): 434.0 J/(mol K)
Rotational constants (GHz): 2.028, 0.320, 0.295

CO[C@@H](C)N1CCN(C(F)(F)F)[C@H]1S(=O)(=O)c1cnnnc1, C10H14F3N5O3S

Harmonic vibrations (cm^-1): 26, 40, 43, 49, 55, 63, 74, 94, 138, 153, 167, 183, 190, 207, 234, 253, 274, 282, 297, 308, 324, 357, 363, 388, 399, 429, 465, 505, 519, 547, 556, 588, 615, 646, 666, 685, 719, 759, 778, 818, 851, 863, 895, 935, 939, 951, 993, 999, 1017, 1025, 1037, 1082, 1089, 1114, 1132, 1139, 1150, 1162, 1176, 1176, 1186, 1195, 1206, 1215, 1238, 1245, 1269, 1277, 1304, 1318, 1368, 1373, 1376, 1378, 1385, 1389, 1402, 1419, 1441, 1479, 1486, 1498, 1511, 1518, 1522, 1531, 1570, 1590, 3003, 3007, 3046, 3061, 3073, 3076, 3087, 3109, 3140, 3146, 3153, 3158, 3211, 3211
Zero-point energy: 7.263 eV
Entropy at 298.15 K (vibrations below 60 cm^-1 counted as 60): 629.9 J/(mol K)
Rotational constants (GHz): 0.368, 0.237, 0.196